Effects of one substituent, calculated (gas phase, 298.15 K, ±0.5 kcal/mol)

Bond dissociation enthalpy:

substituent: molecule; product; bond dissociation enthalpy (kcal/mol)
tert-butyl: CC(C)(C)c1ccc2nc(C(N)=O)[nH]c2c1; CC(C)(C)c1[c]cc2nc(C(N)=O)[nH]c2c1 + [H]; 111.7
methylthio: CSc1ccc2nc(C(N)=O)[nH]c2c1; CSc1[c]cc2nc(C(N)=O)[nH]c2c1 + [H]; 112.2
acetyl: CC(=O)c1ccc2nc(C(N)=O)[nH]c2c1; CC(=O)c1[c]cc2nc(C(N)=O)[nH]c2c1 + [H]; 112.3
hydroxymethyl: NC(=O)c1nc2ccc(CO)cc2[nH]1; NC(=O)c1nc2c[c]c(CO)cc2[nH]1 + [H]; 113.1
mercapto: NC(=O)c1nc2ccc(S)cc2[nH]1; NC(=O)c1nc2c[c]c(S)cc2[nH]1 + [H]; 113.2
trifluoromethyl: NC(=O)c1nc2ccc(C(F)(F)F)cc2[nH]1; NC(=O)c1nc2c[c]c(C(F)(F)F)cc2[nH]1 + [H]; 114.4
chloro: NC(=O)c1nc2ccc(Cl)cc2[nH]1; NC(=O)c1nc2c[c]c(Cl)cc2[nH]1 + [H]; 114.9
cyano: N#Cc1ccc2nc(C(N)=O)[nH]c2c1; N#Cc1[c]cc2nc(C(N)=O)[nH]c2c1 + [H]; 115.0

substituent: molecule; product; bond dissociation enthalpy (kcal/mol)
silyl: O=C1C=C([SiH3])C(=O)O1; O=C1[C]=C([SiH3])C(=O)O1 + [H]; 117.7
4-pyridyl: O=C1C=C(c2ccncc2)C(=O)O1; O=C1[C]=C(c2ccncc2)C(=O)O1 + [H]; 118.6
ethynyl: C#CC1=CC(=O)OC1=O; C#CC1=[C]C(=O)OC1=O + [H]; 119.9
mercapto: O=C1C=C(S)C(=O)O1; O=C1[C]=C(S)C(=O)O1 + [H]; 119.9
2-furyl: O=C1C=C(c2ccco2)C(=O)O1; O=C1[C]=C(c2ccco2)C(=O)O1 + [H]; 120.1
cyano: N#CC1=CC(=O)OC1=O; N#CC1=[C]C(=O)OC1=O + [H]; 120.5
acetamido: CC(=O)NC1=CC(=O)OC1=O; CC(=O)NC1=[C]C(=O)OC1=O + [H]; 120.9
hydroxy: O=C1C=C(O)C(=O)O1; O=C1[C]=C(O)C(=O)O1 + [H]; 121.2

Proton affinity:

substituent: molecule; product; proton affinity (kcal/mol)
cyano: CCNC(=O)C(N)C#N; CCNC(=O)C([NH3+])C#N; 209.3
bromo: CCNC(=O)C(N)Br; CCNC(=O)C([NH3+])Br; 211.2
methylsulfonyl: CCNC(=O)C(N)S(C)(=O)=O; CCNC(=O)C([NH3+])S(C)(=O)=O; 213.1
acetamido: CCNC(=O)C(N)NC(C)=O; CCNC(=O)C([NH3+])NC(C)=O; 221.3
hydroxymethyl: CCNC(=O)C(N)CO; CCNC(=O)C([NH3+])CO; 223.6
ethyl: CCNC(=O)C(N)CC; CCNC(=O)C([NH3+])CC; 225.3
dimethylamino: CCNC(=O)C(N)N(C)C; CCNC(=O)C([NH3+])N(C)C; 226.0
aminomethyl: CCNC(=O)C(N)CN; CCNC(=O)C([NH3+])CN; 229.0